# Tautomers (calculated, gas phase, 298.15 K, ±0.3 kcal/mol)

tautomer A,tautomer B,ΔH (A to B) (kcal/mol),ΔG (A to B) (kcal/mol)
CC(C)c1cc[nH]c(=N)c1,CC(C)c1ccnc(N)c1,-13.2,-13.1
NCN=C(O)OCO,NCNC(=O)OCO,-16.5,-17.8
NC(O)=C1CCO1,NC(=O)C1CCO1,-27.1,-27.2
N=C(O)C1CCO1,NC(=O)C1CCO1,-12.4,-12.8